Reaction energies (computed, gas phase, 298.15 K, machine-learned potential, ±0.6 kcal/mol)

reaction                                                                       type                                ΔH (kcal/mol)
CSC1CCC(N)CC1 + chlorine (ClCl) -> CSC1CCC(N)C(Cl)C1 + hydrogen chloride (Cl)  chlorination of a saturated carbon  -32.0